## Tautomers, calculated (gas phase, 298.15 K, ±1.9 kJ/mol)

tautomer A: tautomer B, ΔH (A to B) (kJ/mol), ΔG (A to B) (kJ/mol), B at equilibrium (%)
- O=C1C=CC=C(C(F)(F)F)C1[N+](=O)[O-]: O=[N+]([O-])c1c(O)cccc1C(F)(F)F, -87, -81, >99
- [O-][N+](O)=C1C(=S)C=CC=C1c1ccccc1: O=[N+]([O-])c1c(S)cccc1-c1ccccc1, -124, -126, >99
- O=[N+]([O-])C1C(=S)C=CC=C1c1ccccc1: O=[N+]([O-])c1c(S)cccc1-c1ccccc1, -101, -101, >99
- O=C1C(=S)C=CCC1S: Oc1c(S)cccc1S, -114, -113, >99
- OC1=C(S)CC=CC1=S: Oc1c(S)cccc1S, -64, -66, >99
- OC1=C(S)C=CCC1=S: Oc1c(S)cccc1S, -73, -74, >99
- O=C1C(=S)CCCC1=S: Oc1c(S)cccc1S, -146, -146, >99
- O=C1C=CC=C(C(F)(F)F)C1O: Oc1cccc(C(F)(F)F)c1O, -100, -98, >99
- O=C1C(C(F)(F)F)=CC=CC1O: Oc1cccc(C(F)(F)F)c1O, -101, -98, >99
- S=C1C(Cc2ccccc2)=CC=CC1Cl: Sc1c(Cl)cccc1Cc1ccccc1, -114, -114, >99
- C=C(O)Nc1cnco1: CC(=O)Nc1cnco1, -100, -101, >99
- CC(O)=Nc1cnco1: CC(=O)Nc1cnco1, -30, -33, >99
- C=C(O)c1cnco1: CC(=O)c1cnco1, -46, -49, >99
- N=C(O)c1cnco1: NC(=O)c1cnco1, -48, -51, >99
- C#CC1=CCC(=N)O1: C#Cc1ccc(N)o1, -22, -23, >99
- CC=C1C=CC(=O)O1: C=Cc1ccc(O)o1, 70, 70, <1
- C=CC1=CCC(=O)O1: C=Cc1ccc(O)o1, 46, 45, <1
- C=C(O)Nc1ccc(Br)o1: CC(=O)Nc1ccc(Br)o1, -102, -103, >99
- C=C(O)N=C1CC=C(Br)O1: CC(=O)Nc1ccc(Br)o1, -117, -120, >99
- CC(O)=Nc1ccc(Br)o1: CC(=O)Nc1ccc(Br)o1, -28, -32, >99
- CC(=O)N=C1CC=C(Br)O1: CC(=O)Nc1ccc(Br)o1, -43, -45, >99
- C=C(O)N=C1CC=C(C(C)C)O1: CC(=O)Nc1ccc(C(C)C)o1, -111, -114, >99
- C=C(O)Nc1ccc(C(C)C)o1: CC(=O)Nc1ccc(C(C)C)o1, -104, -104, >99
- CC(=O)N=C1CC=C(C(C)C)O1: CC(=O)Nc1ccc(C(C)C)o1, -36, -38, >99
- CC(O)=Nc1ccc(C(C)C)o1: CC(=O)Nc1ccc(C(C)C)o1, -28, -32, >99